A distorted molecule, calculated positions (Å) and forces (eV/Å, ±0.009). Atoms in the order of the SMILES, hydrogens last

# C/N=C(/CCC(C)=O)C(=O)O

Energy above the relaxed shape: 6.758 eV

atom x y z Fx Fy Fz
C1 -1.804 -0.477 2.411 16.754 5.694 0.901
N2 -1.429 -0.485 1.047 0.935 1.841 -2.917
C3 -0.998 0.579 0.442 -2.759 0.547 -0.277
C4 -0.857 0.583 -1.075 1.488 -2.275 -1.458
C5 0.224 -0.464 -1.560 -4.912 -2.983 -1.975
C6 1.543 -0.386 -1.042 -2.141 -9.863 -5.776
C7 2.416 -1.597 -1.179 7.797 12.875 -11.825
O8 1.853 0.400 -0.342 4.081 11.190 8.832
C9 -0.920 2.100 1.009 -6.692 -2.119 2.635
O10 -1.862 2.733 1.549 2.811 -1.838 -2.100
O11 0.281 2.413 1.058 -0.049 7.150 4.576
H12 -2.652 -0.683 2.468 -13.066 -3.754 1.691
H13 -0.950 -1.123 2.856 -2.273 0.371 -0.004
H14 -1.525 0.602 2.876 -1.231 -2.231 -0.662
H15 -0.411 1.383 -1.538 0.656 3.248 0.079
H16 -1.745 0.463 -1.728 -0.001 -0.431 1.166
H17 -0.293 -1.369 -1.122 1.239 0.083 -0.348
H18 0.255 -0.770 -2.672 -0.358 1.028 1.429
H19 2.543 -1.900 -2.368 -0.297 0.713 2.928
H20 3.432 -1.359 -0.806 -0.654 -0.002 -0.301
H21 2.130 -2.286 -0.785 -6.389 -14.177 8.205
H22 0.716 1.893 0.538 5.058 -5.068 -4.798